## Computed geometry (gas phase, Å, at the energy minimum)

28
C8H15N3O2
H -1.2555 2.5895 3.1543
O -2.5988 0.5351 3.6739
H 2.7724 2.0037 -1.1419
C -1.7652 -0.5641 -0.4090
C 0.5304 -1.2743 -0.8317
C -1.8121 0.5970 2.7500
C 0.1127 -1.4878 0.6101
H -0.3309 -2.4854 0.7356
H 4.0343 1.1076 -2.0049
H 0.0392 1.6246 2.3988
H 0.9196 -1.3616 1.3280
H -2.5331 -1.3235 -0.2153
H -2.2678 0.3812 -0.6023
C 2.9789 1.3712 -2.0027
N 1.4163 -0.1300 -0.9011
H 2.7713 1.9204 -2.9176
N -0.8885 -0.4329 0.7669
H 1.0541 -2.1212 -1.2639
H 1.2636 0.6165 -0.2453
C -1.0281 1.8354 2.4089
O 2.2100 -0.6916 -2.9372
H -1.3005 2.1968 1.4188
C -0.8213 -1.0154 -1.5349
C 2.1703 0.0983 -2.0095
H -2.2109 -1.2832 2.1163
H -0.7016 -0.2704 -2.3167
H -1.1852 -1.9288 -2.0003
N -1.5738 -0.5072 1.9727
SMILES: CC(=O)N[C@@H]1CCN(NC(C)=O)C1

39
C14H16N6OS2
H -0.5396 1.8360 3.4927
N 2.7671 -0.0784 -2.4581
H -0.8498 -5.3812 -1.8788
H -0.9492 5.2293 0.8942
N 1.9776 -2.9493 -0.3130
S -2.2601 -2.1135 -2.3534
C 2.5894 -1.3385 -2.0415
H -1.5374 4.1030 2.8961
H -1.5864 1.5218 -1.5405
O 0.1854 -0.3870 3.1746
N 1.3477 -0.7460 1.2971
C 0.4933 0.0240 2.0781
C -0.2626 -3.3168 -1.3197
C -0.8573 2.1173 2.4899
C -2.1927 -3.8163 -2.5123
C -0.7965 -2.0575 -1.4909
C -0.0571 1.3081 1.4671
C -0.7475 4.1590 0.8982
H 0.8008 1.8757 1.1078
H 2.8331 -2.1155 -2.7530
H -0.4505 -1.1105 -1.1036
C -1.0857 -4.3278 -1.9049
H 0.2206 4.0190 0.4147
H -2.9665 -4.3454 -3.0413
H 0.9908 -4.6891 -0.2181
H 0.2047 3.9680 2.7901
H 1.5013 -1.6701 1.6751
N 2.5049 0.9172 -1.6431
C 2.1019 -1.6456 -0.7889
C 0.9530 -3.6661 -0.5855
N 2.0679 0.7002 -0.4088
H -1.9058 1.8268 2.4107
H -1.7158 0.5397 0.5869
C 1.8398 -0.5352 0.0227
S -1.9827 3.4044 -0.1881
C -1.0299 1.9368 -0.7006
C -0.7303 3.6339 2.3323
N -0.8168 0.8936 0.2774
H -0.0590 2.2761 -1.0617
SMILES: O=C(Nc1nnncc1/N=C\c1ccsc1)[C@@H]1CCCSCN1

16
C7H5NO3
O -2.2306 1.9443 -0.2919
O -2.8281 -0.1705 -0.3650
H -0.0694 2.5038 -0.0195
O -1.6402 -2.4545 -0.1956
H 0.2805 -2.9950 0.0594
C 0.3863 1.5272 0.0423
C 1.7481 1.3675 0.2160
C -0.4538 0.4158 -0.0600
C -1.9212 0.7808 -0.2497
H -2.4404 -1.0731 -0.3111
H 2.4033 2.2219 0.2971
H 3.3165 -0.1013 0.4200
C 2.2581 0.0767 0.2852
N 1.4896 -1.0008 0.1931
C 0.1646 -0.8464 0.0248
C -0.4634 -2.1963 -0.0451
SMILES: O=Cc1ncccc1C(=O)O

17
C6H9NO
H 0.2419 1.9450 -0.8816
N -1.5208 -1.0316 0.9904
H -1.5295 -1.0711 -1.1181
C -1.2613 -0.4137 -0.2937
C 1.5723 0.8791 -2.0947
H -2.4143 -1.4030 1.2607
C 0.6899 0.9805 -1.1024
H 0.3799 1.1067 1.5368
C 0.5058 0.0573 1.2597
H 1.4869 -0.2632 1.5969
C 0.2559 -0.1550 -0.2376
H -1.8081 0.5273 -0.4102
C -0.5956 -0.7314 1.9484
H 1.8548 1.7366 -2.6872
O -0.6627 -1.0295 3.1207
H 0.7671 -1.0661 -0.5536
H 2.0378 -0.0680 -2.3344
SMILES: C=C[C@@H]1CNC(=O)C1

32
C15H16O
C -3.7124 0.2185 -4.0169
H -5.7790 -0.6352 -5.5622
C 2.8484 -0.9191 3.5898
C 1.4124 0.0525 1.3730
C -5.3897 0.3429 -5.8116
H 2.6484 1.7869 1.5785
H 3.9063 0.9592 3.5061
C 4.4806 -0.7074 5.2839
H -5.8505 0.8685 -6.6342
H 4.8505 -1.3097 6.1066
H 1.6377 -2.6714 3.4131
C -0.3309 0.0374 -0.4359
C -4.3711 0.8772 -5.1233
H 4.0751 0.2289 5.6707
C 2.4193 0.8055 1.9739
H -4.0003 1.8592 -5.3957
H -0.6381 1.6544 -1.8403
H -2.3314 1.7496 -3.6130
H -2.3805 -0.8637 -1.9349
C -2.6865 0.7634 -3.3294
H 1.0135 1.5949 -0.0847
C 3.1382 0.3379 3.0727
C -2.0226 0.1190 -2.2263
H 0.3725 -1.8375 1.4772
C -0.9944 0.6718 -1.5457
O 3.4742 -1.4786 4.6575
C 1.1434 -1.2170 1.9120
C 1.8463 -1.6959 2.9977
H -0.6930 -0.9437 -0.1492
C 0.6880 0.6099 0.2361
H -4.0725 -0.7674 -3.7399
H 5.2983 -0.4908 4.5943
SMILES: C=C/C=C/C=C/C=C/c1ccc(OC)cc1